**Effects of one substituent (computed, gas phase, 298.15 K, from a machine-learned potential, ±0.5 kcal/mol)**

**Bond dissociation enthalpy**

{"substituent": "bromo", "molecule": "CCCCCBr", "product": "[CH2]CC + [CH2]CBr", "bond_dissociation_enthalpy_kcal_per_mol": 87.1}
{"substituent": "methylthio", "molecule": "CCCCCSC", "product": "[CH2]CC + [CH2]CSC", "bond_dissociation_enthalpy_kcal_per_mol": 87.9}
{"substituent": "mercapto", "molecule": "CCCCCS", "product": "[CH2]CC + [CH2]CS", "bond_dissociation_enthalpy_kcal_per_mol": 88.1}
{"substituent": "tert-butyl", "molecule": "CCCCCC(C)(C)C", "product": "[CH2]CC + [CH2]CC(C)(C)C", "bond_dissociation_enthalpy_kcal_per_mol": 88.2}
{"substituent": "H", "molecule": "pentane, CCCCC", "product": "[CH2]C + [CH2]CC", "bond_dissociation_enthalpy_kcal_per_mol": 88.4}
{"substituent": "methylsulfonyl", "molecule": "CCCCCS(C)(=O)=O", "product": "[CH2]CC + [CH2]CS(C)(=O)=O", "bond_dissociation_enthalpy_kcal_per_mol": 88.5}
{"substituent": "dimethylamino", "molecule": "CCCCCN(C)C", "product": "[CH2]CC + [CH2]CN(C)C", "bond_dissociation_enthalpy_kcal_per_mol": 88.5}
{"substituent": "isopropyl", "molecule": "CCCCCC(C)C", "product": "[CH2]CC + [CH2]CC(C)C", "bond_dissociation_enthalpy_kcal_per_mol": 88.6}
{"substituent": "ethyl", "molecule": "CCCCCCC", "product": "[CH2]CC + [CH2]CCC", "bond_dissociation_enthalpy_kcal_per_mol": 88.7}
{"substituent": "methyl", "molecule": "hexane, CCCCCC", "product": "[CH2]CC + [CH2]CC", "bond_dissociation_enthalpy_kcal_per_mol": 88.7}
{"substituent": "cyclopropyl", "molecule": "CCCCCC1CC1", "product": "[CH2]CC + [CH2]CC1CC1", "bond_dissociation_enthalpy_kcal_per_mol": 88.8}
{"substituent": "formyl", "molecule": "CCCCCC=O", "product": "[CH2]CC + [CH2]CC=O", "bond_dissociation_enthalpy_kcal_per_mol": 88.8}
{"substituent": "chloro", "molecule": "CCCCCCl", "product": "[CH2]CC + [CH2]CCl", "bond_dissociation_enthalpy_kcal_per_mol": 89.0}
{"substituent": "acetyl", "molecule": "CCCCCC(C)=O", "product": "[CH2]CC + [CH2]CC(C)=O", "bond_dissociation_enthalpy_kcal_per_mol": 89.0}
{"substituent": "methoxycarbonyl", "molecule": "CCCCCC(=O)OC", "product": "[CH2]CC + [CH2]CC(=O)OC", "bond_dissociation_enthalpy_kcal_per_mol": 89.1}
{"substituent": "vinyl", "molecule": "C=CCCCCC", "product": "[CH2]CC=C + [CH2]CC", "bond_dissociation_enthalpy_kcal_per_mol": 89.1}
{"substituent": "carboxy", "molecule": "CCCCCC(=O)O", "product": "[CH2]CC + [CH2]CC(=O)O", "bond_dissociation_enthalpy_kcal_per_mol": 89.1}
{"substituent": "carbamoyl", "molecule": "CCCCCC(N)=O", "product": "[CH2]CC + [CH2]CC(N)=O", "bond_dissociation_enthalpy_kcal_per_mol": 89.3}
{"substituent": "acetamido", "molecule": "CCCCCNC(C)=O", "product": "[CH2]CC + [CH2]CNC(C)=O", "bond_dissociation_enthalpy_kcal_per_mol": 89.6}
{"substituent": "methoxy", "molecule": "CCCCCOC", "product": "[CH2]CC + [CH2]COC", "bond_dissociation_enthalpy_kcal_per_mol": 89.7}
{"substituent": "ethynyl", "molecule": "C#CCCCCC", "product": "C#CC[CH2] + [CH2]CC", "bond_dissociation_enthalpy_kcal_per_mol": 90.0}
{"substituent": "acetoxy", "molecule": "CCCCCOC(C)=O", "product": "[CH2]CC + [CH2]COC(C)=O", "bond_dissociation_enthalpy_kcal_per_mol": 90.0}
{"substituent": "fluoro", "molecule": "CCCCCF", "product": "[CH2]CC + [CH2]CF", "bond_dissociation_enthalpy_kcal_per_mol": 90.0}
{"substituent": "trifluoromethyl", "molecule": "CCCCCC(F)(F)F", "product": "[CH2]CC + [CH2]CC(F)(F)F", "bond_dissociation_enthalpy_kcal_per_mol": 90.1}
{"substituent": "cyano", "molecule": "CCCCCC#N", "product": "[CH2]CC + [CH2]CC#N", "bond_dissociation_enthalpy_kcal_per_mol": 90.7}
{"substituent": "nitro", "molecule": "CCCCC[N+](=O)[O-]", "product": "[CH2]CC + [CH2]C[N+](=O)[O-]", "bond_dissociation_enthalpy_kcal_per_mol": 90.9}

{"substituent": "dimethylamino", "molecule": "CN(C)c1ccc(C(C)(C)C)cn1", "product": "CN(C)c1[c]cc(C(C)(C)C)cn1 + [H]", "bond_dissociation_enthalpy_kcal_per_mol": 110.7}
{"substituent": "phenyl", "molecule": "CC(C)(C)c1ccc(-c2ccccc2)nc1", "product": "CC(C)(C)c1c[c]c(-c2ccccc2)nc1 + [H]", "bond_dissociation_enthalpy_kcal_per_mol": 111.2}
{"substituent": "tert-butyl", "molecule": "CC(C)(C)c1ccc(C(C)(C)C)nc1", "product": "CC(C)(C)c1c[c]c(C(C)(C)C)nc1 + [H]", "bond_dissociation_enthalpy_kcal_per_mol": 111.3}
{"substituent": "ethyl", "molecule": "CCc1ccc(C(C)(C)C)cn1", "product": "CCc1[c]cc(C(C)(C)C)cn1 + [H]", "bond_dissociation_enthalpy_kcal_per_mol": 112.3}
{"substituent": "isopropyl", "molecule": "CC(C)c1ccc(C(C)(C)C)cn1", "product": "CC(C)c1[c]cc(C(C)(C)C)cn1 + [H]", "bond_dissociation_enthalpy_kcal_per_mol": 112.3}
{"substituent": "aminomethyl", "molecule": "CC(C)(C)c1ccc(CN)nc1", "product": "CC(C)(C)c1c[c]c(CN)nc1 + [H]", "bond_dissociation_enthalpy_kcal_per_mol": 112.4}
{"substituent": "vinyl", "molecule": "C=Cc1ccc(C(C)(C)C)cn1", "product": "C=Cc1[c]cc(C(C)(C)C)cn1 + [H]", "bond_dissociation_enthalpy_kcal_per_mol": 112.4}
{"substituent": "benzyl", "molecule": "CC(C)(C)c1ccc(Cc2ccccc2)nc1", "product": "CC(C)(C)c1c[c]c(Cc2ccccc2)nc1 + [H]", "bond_dissociation_enthalpy_kcal_per_mol": 112.4}
{"substituent": "amino", "molecule": "CC(C)(C)c1ccc(N)nc1", "product": "CC(C)(C)c1c[c]c(N)nc1 + [H]", "bond_dissociation_enthalpy_kcal_per_mol": 112.5}
{"substituent": "cyclopropyl", "molecule": "CC(C)(C)c1ccc(C2CC2)nc1", "product": "CC(C)(C)c1c[c]c(C2CC2)nc1 + [H]", "bond_dissociation_enthalpy_kcal_per_mol": 112.5}
{"substituent": "H", "molecule": "3-tert-butylpyridine, CC(C)(C)c1cccnc1", "product": "CC(C)(C)c1c[c]cnc1 + [H]", "bond_dissociation_enthalpy_kcal_per_mol": 112.7}
{"substituent": "hydroxymethyl", "molecule": "CC(C)(C)c1ccc(CO)nc1", "product": "CC(C)(C)c1c[c]c(CO)nc1 + [H]", "bond_dissociation_enthalpy_kcal_per_mol": 112.8}
{"substituent": "mercapto", "molecule": "CC(C)(C)c1ccc(S)nc1", "product": "CC(C)(C)c1c[c]c(S)nc1 + [H]", "bond_dissociation_enthalpy_kcal_per_mol": 113.1}
{"substituent": "methylthio", "molecule": "CSc1ccc(C(C)(C)C)cn1", "product": "CSc1[c]cc(C(C)(C)C)cn1 + [H]", "bond_dissociation_enthalpy_kcal_per_mol": 113.1}
{"substituent": "ethynyl", "molecule": "C#Cc1ccc(C(C)(C)C)cn1", "product": "C#Cc1[c]cc(C(C)(C)C)cn1 + [H]", "bond_dissociation_enthalpy_kcal_per_mol": 113.4}
{"substituent": "bromo", "molecule": "CC(C)(C)c1ccc(Br)nc1", "product": "CC(C)(C)c1c[c]c(Br)nc1 + [H]", "bond_dissociation_enthalpy_kcal_per_mol": 113.9}
{"substituent": "trifluoromethyl", "molecule": "CC(C)(C)c1ccc(C(F)(F)F)nc1", "product": "CC(C)(C)c1c[c]c(C(F)(F)F)nc1 + [H]", "bond_dissociation_enthalpy_kcal_per_mol": 114.0}
{"substituent": "acetamido", "molecule": "CC(=O)Nc1ccc(C(C)(C)C)cn1", "product": "CC(=O)Nc1[c]cc(C(C)(C)C)cn1 + [H]", "bond_dissociation_enthalpy_kcal_per_mol": 114.0}
{"substituent": "acetoxy", "molecule": "CC(=O)Oc1ccc(C(C)(C)C)cn1", "product": "CC(=O)Oc1[c]cc(C(C)(C)C)cn1 + [H]", "bond_dissociation_enthalpy_kcal_per_mol": 114.0}
{"substituent": "chloro", "molecule": "CC(C)(C)c1ccc(Cl)nc1", "product": "CC(C)(C)c1c[c]c(Cl)nc1 + [H]", "bond_dissociation_enthalpy_kcal_per_mol": 114.0}
{"substituent": "cyano", "molecule": "CC(C)(C)c1ccc(C#N)nc1", "product": "CC(C)(C)c1c[c]c(C#N)nc1 + [H]", "bond_dissociation_enthalpy_kcal_per_mol": 114.1}
{"substituent": "methoxy", "molecule": "COc1ccc(C(C)(C)C)cn1", "product": "COc1[c]cc(C(C)(C)C)cn1 + [H]", "bond_dissociation_enthalpy_kcal_per_mol": 114.1}
{"substituent": "methoxycarbonyl", "molecule": "COC(=O)c1ccc(C(C)(C)C)cn1", "product": "COC(=O)c1[c]cc(C(C)(C)C)cn1 + [H]", "bond_dissociation_enthalpy_kcal_per_mol": 114.4}
{"substituent": "hydroxy", "molecule": "CC(C)(C)c1ccc(O)nc1", "product": "CC(C)(C)c1c[c]c(O)nc1 + [H]", "bond_dissociation_enthalpy_kcal_per_mol": 114.4}
{"substituent": "acetyl", "molecule": "CC(=O)c1ccc(C(C)(C)C)cn1", "product": "CC(=O)c1[c]cc(C(C)(C)C)cn1 + [H]", "bond_dissociation_enthalpy_kcal_per_mol": 114.5}
{"substituent": "fluoro", "molecule": "CC(C)(C)c1ccc(F)nc1", "product": "CC(C)(C)c1c[c]c(F)nc1 + [H]", "bond_dissociation_enthalpy_kcal_per_mol": 114.5}
{"substituent": "formyl", "molecule": "CC(C)(C)c1ccc(C=O)nc1", "product": "CC(C)(C)c1c[c]c(C=O)nc1 + [H]", "bond_dissociation_enthalpy_kcal_per_mol": 114.6}
{"substituent": "nitro", "molecule": "CC(C)(C)c1ccc([N+](=O)[O-])nc1", "product": "CC(C)(C)c1c[c]c([N+](=O)[O-])nc1 + [H]", "bond_dissociation_enthalpy_kcal_per_mol": 114.8}
{"substituent": "carbamoyl", "molecule": "CC(C)(C)c1ccc(C(N)=O)nc1", "product": "CC(C)(C)c1c[c]c(C(N)=O)nc1 + [H]", "bond_dissociation_enthalpy_kcal_per_mol": 115.1}
{"substituent": "methylsulfonyl", "molecule": "CC(C)(C)c1ccc(S(C)(=O)=O)nc1", "product": "CC(C)(C)c1c[c]c(S(C)(=O)=O)nc1 + [H]", "bond_dissociation_enthalpy_kcal_per_mol": 115.4}
{"substituent": "carboxy", "molecule": "CC(C)(C)c1ccc(C(=O)O)nc1", "product": "CC(C)(C)c1c[c]c(C(=O)O)nc1 + [H]", "bond_dissociation_enthalpy_kcal_per_mol": 115.4}

**Oxidation of the sulfur atom with hydrogen peroxide with OO**

{"substituent": "carbamoyl", "molecule": "N#CCSCC(N)=O", "product": "N#CCS(=O)CC(N)=O + O", "reaction_enthalpy_kcal_per_mol": -52.1}
{"substituent": "phenyl", "molecule": "N#CCSCc1ccccc1", "product": "N#CCS(=O)Cc1ccccc1 + O", "reaction_enthalpy_kcal_per_mol": -51.4}
{"substituent": "4-chlorophenyl", "molecule": "N#CCSCc1ccc(Cl)cc1", "product": "N#CCS(=O)Cc1ccc(Cl)cc1 + O", "reaction_enthalpy_kcal_per_mol": -51.3}
{"substituent": "hydroxymethyl", "molecule": "N#CCSCCO", "product": "N#CCS(=O)CCO + O", "reaction_enthalpy_kcal_per_mol": -51.2}
{"substituent": "4-(trifluoromethyl)phenyl", "molecule": "N#CCSCc1ccc(C(F)(F)F)cc1", "product": "N#CCS(=O)Cc1ccc(C(F)(F)F)cc1 + O", "reaction_enthalpy_kcal_per_mol": -51.1}
{"substituent": "amino", "molecule": "N#CCSCN", "product": "N#CCS(=O)CN + O", "reaction_enthalpy_kcal_per_mol": -51.1}
{"substituent": "methyl", "molecule": "CCSCC#N", "product": "CCS(=O)CC#N + O", "reaction_enthalpy_kcal_per_mol": -51.1}
{"substituent": "H", "molecule": "CSCC#N", "product": "CS(=O)CC#N + O", "reaction_enthalpy_kcal_per_mol": -51.1}
{"substituent": "hydroxy", "molecule": "N#CCSCO", "product": "N#CCS(=O)CO + O", "reaction_enthalpy_kcal_per_mol": -51.1}
{"substituent": "isopropyl", "molecule": "CC(C)CSCC#N", "product": "CC(C)CS(=O)CC#N + O", "reaction_enthalpy_kcal_per_mol": -50.9}
{"substituent": "ethyl", "molecule": "CCCSCC#N", "product": "CCCS(=O)CC#N + O", "reaction_enthalpy_kcal_per_mol": -50.8}
{"substituent": "cyclopropyl", "molecule": "N#CCSCC1CC1", "product": "N#CCS(=O)CC1CC1 + O", "reaction_enthalpy_kcal_per_mol": -50.8}
{"substituent": "acetyl", "molecule": "CC(=O)CSCC#N", "product": "CC(=O)CS(=O)CC#N + O", "reaction_enthalpy_kcal_per_mol": -50.6}
{"substituent": "allyl", "molecule": "C=CCCSCC#N", "product": "C=CCCS(=O)CC#N + O", "reaction_enthalpy_kcal_per_mol": -50.6}
{"substituent": "tert-butyl", "molecule": "CC(C)(C)CSCC#N", "product": "CC(C)(C)CS(=O)CC#N + O", "reaction_enthalpy_kcal_per_mol": -50.6}
{"substituent": "ethynyl", "molecule": "C#CCSCC#N", "product": "C#CCS(=O)CC#N + O", "reaction_enthalpy_kcal_per_mol": -50.4}
{"substituent": "vinyl", "molecule": "C=CCSCC#N", "product": "C=CCS(=O)CC#N + O", "reaction_enthalpy_kcal_per_mol": -50.3}
{"substituent": "aminomethyl", "molecule": "N#CCSCCN", "product": "N#CCS(=O)CCN + O", "reaction_enthalpy_kcal_per_mol": -50.2}
{"substituent": "methoxycarbonyl", "molecule": "COC(=O)CSCC#N", "product": "COC(=O)CS(=O)CC#N + O", "reaction_enthalpy_kcal_per_mol": -50.1}
{"substituent": "mercapto", "molecule": "N#CCSCS", "product": "N#CCS(=O)CS + O", "reaction_enthalpy_kcal_per_mol": -49.8}
{"substituent": "benzyl", "molecule": "N#CCSCCc1ccccc1", "product": "N#CCS(=O)CCc1ccccc1 + O", "reaction_enthalpy_kcal_per_mol": -49.4}
{"substituent": "carboxy", "molecule": "N#CCSCC(=O)O", "product": "N#CCS(=O)CC(=O)O + O", "reaction_enthalpy_kcal_per_mol": -49.3}
{"substituent": "cyano", "molecule": "N#CCSCC#N", "product": "N#CCS(=O)CC#N + O", "reaction_enthalpy_kcal_per_mol": -49.0}
{"substituent": "acetamido", "molecule": "CC(=O)NCSCC#N", "product": "CC(=O)NCS(=O)CC#N + O", "reaction_enthalpy_kcal_per_mol": -49.0}
{"substituent": "formyl", "molecule": "N#CCSCC=O", "product": "N#CCS(=O)CC=O + O", "reaction_enthalpy_kcal_per_mol": -48.6}
{"substituent": "dimethylamino", "molecule": "CN(C)CSCC#N", "product": "CN(C)CS(=O)CC#N + O", "reaction_enthalpy_kcal_per_mol": -48.6}
{"substituent": "bromo", "molecule": "N#CCSCBr", "product": "N#CCS(=O)CBr + O", "reaction_enthalpy_kcal_per_mol": -48.5}
{"substituent": "chloro", "molecule": "N#CCSCCl", "product": "N#CCS(=O)CCl + O", "reaction_enthalpy_kcal_per_mol": -48.3}
{"substituent": "methylsulfonyl", "molecule": "CS(=O)(=O)CSCC#N", "product": "CS(=O)(=O)CS(=O)CC#N + O", "reaction_enthalpy_kcal_per_mol": -48.2}
{"substituent": "methoxy", "molecule": "COCSCC#N", "product": "COCS(=O)CC#N + O", "reaction_enthalpy_kcal_per_mol": -46.7}
{"substituent": "trifluoromethyl", "molecule": "N#CCSCC(F)(F)F", "product": "N#CCS(=O)CC(F)(F)F + O", "reaction_enthalpy_kcal_per_mol": -46.6}
{"substituent": "acetoxy", "molecule": "CC(=O)OCSCC#N", "product": "CC(=O)OCS(=O)CC#N + O", "reaction_enthalpy_kcal_per_mol": -46.5}
{"substituent": "nitro", "molecule": "N#CCSC[N+](=O)[O-]", "product": "N#CCS(=O)C[N+](=O)[O-] + O", "reaction_enthalpy_kcal_per_mol": -45.9}
{"substituent": "fluoro", "molecule": "N#CCSCF", "product": "N#CCS(=O)CF + O", "reaction_enthalpy_kcal_per_mol": -45.9}